Calculated positions (Å), relaxed molecules. Atoms in the order of the SMILES, hydrogens last

atom,x (Å),y (Å),z (Å)
C1,-4.04,1.18,0.74
O2,-3.78,-0.15,0.31
C3,-2.54,-0.41,-0.10
C4,-1.50,0.45,-0.13
C5,-0.21,-0.06,-0.62
O6,-0.01,-1.18,-1.04
O7,0.73,0.90,-0.56
C8,2.04,0.55,-1.04
C9,2.95,0.11,0.09
C10,2.51,-1.17,0.77
O11,2.45,-2.27,-0.12
H12,-5.09,1.21,1.01
H13,-3.42,1.43,1.60
H14,-3.84,1.88,-0.07
H15,-2.41,-1.43,-0.41
H16,-1.55,1.48,0.18
H17,1.95,-0.23,-1.80
H18,2.41,1.46,-1.50
H19,3.02,0.91,0.83
H20,3.94,-0.04,-0.33
H21,1.54,-1.02,1.27
H22,3.23,-1.43,1.54
H23,1.63,-2.17,-0.61

SMILES: CO/C=C/C(=O)OCCCO

atom,x (Å),y (Å),z (Å)
C1,-4.12,1.35,-2.11
C2,-2.83,1.01,-2.05
C3,-2.07,1.15,-0.82
C4,-0.78,0.84,-0.59
C5,-0.14,1.10,0.75
C6,0.59,-0.11,1.29
C7,0.06,-1.39,1.13
C8,0.74,-2.50,1.63
C9,1.95,-2.35,2.30
C10,2.48,-1.07,2.47
C11,1.81,0.03,1.96
C12,0.11,0.25,-1.64
O13,-0.32,-0.40,-2.58
Si14,2.03,0.41,-1.62
H15,-4.64,1.72,-1.23
H16,-4.69,1.25,-3.02
H17,-2.32,0.62,-2.92
H18,-2.62,1.59,0.01
H19,-0.91,1.42,1.45
H20,0.58,1.92,0.67
H21,-0.87,-1.52,0.60
H22,0.32,-3.49,1.49
H23,2.47,-3.21,2.68
H24,3.42,-0.95,2.98
H25,2.23,1.02,2.09
H26,2.60,-0.88,-1.21
H27,2.52,1.48,-0.73
H28,2.40,0.72,-3.01

SMILES: C=C/C=C(/Cc1ccccc1)C(=O)[SiH3]

atom,x (Å),y (Å),z (Å)
C1,1.95,-1.67,-2.05
C2,1.21,-0.52,-1.53
C3,0.60,0.43,-1.10
C4,-0.12,1.57,-0.58
C5,0.57,2.49,0.40
C6,-0.54,1.60,0.88
C7,-0.23,0.47,1.79
C8,-0.82,-0.73,1.74
C9,-1.85,-1.13,0.73
O10,-1.34,-2.10,-0.18
H11,1.96,-1.66,-3.14
H12,2.98,-1.65,-1.70
H13,1.50,-2.60,-1.72
H14,-0.80,2.03,-1.28
H15,1.57,2.21,0.69
H16,0.38,3.55,0.30
H17,-1.49,2.09,1.04
H18,0.53,0.64,2.54
H19,-0.51,-1.50,2.43
H20,-2.23,-0.25,0.19
H21,-2.70,-1.61,1.22
H22,-0.62,-1.66,-0.65

SMILES: CC#C[C@@H]1C[C@@H]1/C=C\CO